# Bond dissociation enthalpies, computed (gas phase, 298.15 K, from a machine-learned potential, ±0.02 eV)

## NCc1cnc(-c2ccccc2)nc1

{"bond": "C-N", "radicals_formed": "amino radical ([NH2]) + [CH2]c1cnc(-c2ccccc2)nc1", "bond_dissociation_enthalpy_ev": 3.146}
{"bond": "C-C", "radicals_formed": "[CH2]N + [c]1cnc(-c2ccccc2)nc1", "bond_dissociation_enthalpy_ev": 4.230}
{"bond": "C-C", "radicals_formed": "NCc1cn[c]nc1 + phenyl radical ([c]1ccccc1)", "bond_dissociation_enthalpy_ev": 5.102}
{"bond": "N-H", "radicals_formed": "[NH]Cc1cnc(-c2ccccc2)nc1 + hydrogen atom ([H])", "bond_dissociation_enthalpy_ev": 4.358}
{"bond": "C-H", "radicals_formed": "N[CH]c1cnc(-c2ccccc2)nc1 + hydrogen atom ([H])", "bond_dissociation_enthalpy_ev": 3.433}
{"bond": "C-H", "radicals_formed": "NCc1[c]nc(-c2ccccc2)nc1 + hydrogen atom ([H])", "bond_dissociation_enthalpy_ev": 4.574}
{"bond": "C-H", "radicals_formed": "NCc1cnc(-c2[c]cccc2)nc1 + hydrogen atom ([H])", "bond_dissociation_enthalpy_ev": 4.936}
{"bond": "C-H", "radicals_formed": "NCc1cnc(-c2c[c]ccc2)nc1 + hydrogen atom ([H])", "bond_dissociation_enthalpy_ev": 4.882}
{"bond": "C-H", "radicals_formed": "NCc1cnc(-c2cc[c]cc2)nc1 + hydrogen atom ([H])", "bond_dissociation_enthalpy_ev": 4.886}

## N#CCC(=O)C1CO1

{"bond": "C-C", "radicals_formed": "[C]#N + [CH2]C(=O)C1CO1", "bond_dissociation_enthalpy_ev": 4.812}
{"bond": "C-C", "radicals_formed": "[CH2]C#N + O=[C]C1CO1", "bond_dissociation_enthalpy_ev": 3.294}
{"bond": "C-C", "radicals_formed": "N#CC[C]=O + [CH]1CO1", "bond_dissociation_enthalpy_ev": 3.922}
{"bond": "C-H", "radicals_formed": "N#C[CH]C(=O)C1CO1 + hydrogen atom ([H])", "bond_dissociation_enthalpy_ev": 3.930}
{"bond": "C-H", "radicals_formed": "N#CCC(=O)[C]1CO1 + hydrogen atom ([H])", "bond_dissociation_enthalpy_ev": 4.254}
{"bond": "C-H", "radicals_formed": "N#CCC(=O)C1[CH]O1 + hydrogen atom ([H])", "bond_dissociation_enthalpy_ev": 4.518}

## NC(=O)C(N)NC(=O)c1ccccc1

{"bond": "C-N", "radicals_formed": "amino radical ([NH2]) + NC([C]=O)NC(=O)c1ccccc1", "bond_dissociation_enthalpy_ev": 4.605}
{"bond": "C-C", "radicals_formed": "N[C]=O + N[CH]NC(=O)c1ccccc1", "bond_dissociation_enthalpy_ev": 3.712}
{"bond": "C-N", "radicals_formed": "NC(=O)[CH]NC(=O)c1ccccc1 + amino radical ([NH2])", "bond_dissociation_enthalpy_ev": 3.354}
{"bond": "C-N", "radicals_formed": "N[CH]C(N)=O + [NH]C(=O)c1ccccc1", "bond_dissociation_enthalpy_ev": 3.657}
{"bond": "C-N", "radicals_formed": "[NH]C(N)C(N)=O + O=[C]c1ccccc1", "bond_dissociation_enthalpy_ev": 4.282}
{"bond": "C-C", "radicals_formed": "NC(=O)C(N)N[C]=O + phenyl radical ([c]1ccccc1)", "bond_dissociation_enthalpy_ev": 4.442}
{"bond": "N-H", "radicals_formed": "[NH]C(=O)C(N)NC(=O)c1ccccc1 + hydrogen atom ([H])", "bond_dissociation_enthalpy_ev": 5.057}
{"bond": "C-H", "radicals_formed": "N[C](NC(=O)c1ccccc1)C(N)=O + hydrogen atom ([H])", "bond_dissociation_enthalpy_ev": 3.544}
{"bond": "N-H", "radicals_formed": "[NH]C(NC(=O)c1ccccc1)C(N)=O + hydrogen atom ([H])", "bond_dissociation_enthalpy_ev": 4.486}
{"bond": "N-H", "radicals_formed": "NC(=O)C(N)[N]C(=O)c1ccccc1 + hydrogen atom ([H])", "bond_dissociation_enthalpy_ev": 4.816}
{"bond": "C-H", "radicals_formed": "NC(=O)C(N)NC(=O)c1[c]cccc1 + hydrogen atom ([H])", "bond_dissociation_enthalpy_ev": 4.835}
{"bond": "C-H", "radicals_formed": "NC(=O)C(N)NC(=O)c1c[c]ccc1 + hydrogen atom ([H])", "bond_dissociation_enthalpy_ev": 4.890}
{"bond": "C-H", "radicals_formed": "NC(=O)C(N)NC(=O)c1cc[c]cc1 + hydrogen atom ([H])", "bond_dissociation_enthalpy_ev": 4.894}

## N#CC1CCC1N

{"bond": "C-C", "radicals_formed": "[C]#N + NC1[CH]CC1", "bond_dissociation_enthalpy_ev": 5.362}
{"bond": "C-N", "radicals_formed": "N#CC1[CH]CC1 + amino radical ([NH2])", "bond_dissociation_enthalpy_ev": 3.945}
{"bond": "C-H", "radicals_formed": "N#C[C]1CCC1N + hydrogen atom ([H])", "bond_dissociation_enthalpy_ev": 4.051}
{"bond": "C-H", "radicals_formed": "N#CC1[CH]CC1N + hydrogen atom ([H])", "bond_dissociation_enthalpy_ev": 4.417}
{"bond": "C-H", "radicals_formed": "N#CC1C[CH]C1N + hydrogen atom ([H])", "bond_dissociation_enthalpy_ev": 4.391}
{"bond": "C-H", "radicals_formed": "N#CC1CC[C]1N + hydrogen atom ([H])", "bond_dissociation_enthalpy_ev": 4.080}
{"bond": "N-H", "radicals_formed": "N#CC1CCC1[NH] + hydrogen atom ([H])", "bond_dissociation_enthalpy_ev": 4.390}